# Bond dissociation enthalpies, computed (gas phase, 298.15 K, some bonds left out, machine-learned potential, ±0.5 kcal/mol)

## COC(=O)CC=CN(C)C

bond	radicals formed	bond dissociation enthalpy (kcal/mol)
C-N	C[N]C=CCC(=O)OC + methyl radical ([CH3])	66.6
C-H	COC(=O)[CH]C=CN(C)C + hydrogen atom ([H])	76.2
C-C	CO[C]=O + [CH2]C=CN(C)C	77.0
C-H	[CH2]N(C)C=CCC(=O)OC + hydrogen atom ([H])	91.3
C-N	[CH]=CCC(=O)OC + C[N]C	95.6
C-C	[CH2]C(=O)OC + [CH]=CN(C)C	97.5
C-H	[CH2]OC(=O)CC=CN(C)C + hydrogen atom ([H])	99.3
C-O	methoxy radical (C[O]) + CN(C)C=CC[C]=O	99.5
C-H	COC(=O)CC=[C]N(C)C + hydrogen atom ([H])	105.4
C-H	COC(=O)C[C]=CN(C)C + hydrogen atom ([H])	111.3

## COC(N)C(=O)NCC(F)(F)F

bond	radicals formed	bond dissociation enthalpy (kcal/mol)
C-O	methoxy radical (C[O]) + N[CH]C(=O)NCC(F)(F)F	77.3
C-N	CO[CH]C(=O)NCC(F)(F)F + amino radical ([NH2])	80.4
C-O	methyl radical ([CH3]) + NC([O])C(=O)NCC(F)(F)F	83.7
C-H	CO[C](N)C(=O)NCC(F)(F)F + hydrogen atom ([H])	84.1
C-C	CO[CH]N + O=[C]NCC(F)(F)F	85.2
C-C	[CH2]NC(=O)C(N)OC + F[C](F)F	92.4
C-H	COC(N)C(=O)N[CH]C(F)(F)F + hydrogen atom ([H])	95.5
C-H	[CH2]OC(N)C(=O)NCC(F)(F)F + hydrogen atom ([H])	97.8
C-N	COC(N)[C]=O + [NH]CC(F)(F)F	100.0
C-N	COC(N)C([NH])=O + [CH2]C(F)(F)F	100.0
N-H	COC([NH])C(=O)NCC(F)(F)F + hydrogen atom ([H])	100.6
N-H	COC(N)C(=O)[N]CC(F)(F)F + hydrogen atom ([H])	111.0
C-F	COC(N)C(=O)NC[C](F)F + fluorine atom ([F])	127.8

## CC(=O)NCC(=O)OCc1ccccc1

bond	radicals formed	bond dissociation enthalpy (kcal/mol)
C-O	CC(=O)NCC([O])=O + benzyl radical ([CH2]c1ccccc1)	78.9
C-H	CC(=O)N[CH]C(=O)OCc1ccccc1 + hydrogen atom ([H])	84.8
C-C	[CH2]NC(C)=O + O=[C]OCc1ccccc1	87.3
C-H	CC(=O)NCC(=O)O[CH]c1ccccc1 + hydrogen atom ([H])	87.8
C-C	methyl radical ([CH3]) + O=[C]NCC(=O)OCc1ccccc1	89.1
C-N	CC([NH])=O + [CH2]C(=O)OCc1ccccc1	92.4
C-N	acetyl radical (C[C]=O) + [NH]CC(=O)OCc1ccccc1	96.8
C-H	[CH2]C(=O)NCC(=O)OCc1ccccc1 + hydrogen atom ([H])	98.5
C-O	CC(=O)NC[C]=O + [O]Cc1ccccc1	101.8
C-C	[CH2]OC(=O)CNC(C)=O + phenyl radical ([c]1ccccc1)	102.4
N-H	CC(=O)[N]CC(=O)OCc1ccccc1 + hydrogen atom ([H])	108.7
C-H	CC(=O)NCC(=O)OCc1c[c]ccc1 + hydrogen atom ([H])	112.8
C-H	CC(=O)NCC(=O)OCc1cc[c]cc1 + hydrogen atom ([H])	112.9

## C#CC1CCC1c1ccncc1

bond	radicals formed	bond dissociation enthalpy (kcal/mol)
C-H	C#CC1CC[C]1c1ccncc1 + hydrogen atom ([H])	88.5
C-H	C#C[C]1CCC1c1ccncc1 + hydrogen atom ([H])	89.3
C-H	C#CC1C[CH]C1c1ccncc1 + hydrogen atom ([H])	101.0
C-H	C#CC1[CH]CC1c1ccncc1 + hydrogen atom ([H])	102.0
C-C	C#CC1[CH]CC1 + [c]1ccncc1	105.6
C-H	C#CC1CCC1c1c[c]ncc1 + hydrogen atom ([H])	107.1
C-H	C#CC1CCC1c1[c]cncc1 + hydrogen atom ([H])	112.9
C-C	[C]#C + [CH]1CCC1c1ccncc1	127.0
C-H	[C]#CC1CCC1c1ccncc1 + hydrogen atom ([H])	133.3